Calculated bond strengths (gas phase, 298.15 K, some bonds left out, from a machine-learned potential, ±0.4 kcal/mol)

**Nc1cc(C=O)[nH]n1**

bond: radicals formed | bond dissociation enthalpy (kcal/mol)
- C-N: amino radical, [NH2] + O=Cc1c[c]n[nH]1 | 110.0
- C-C: Nc1c[c][nH]n1 + formyl radical, [CH]=O | 106.2
- N-H: [NH]c1cc(C=O)[nH]n1 + hydrogen atom, [H] | 91.5
- C-H: Nc1[c]c(C=O)[nH]n1 + hydrogen atom, [H] | 121.0
- C-H: Nc1cc([C]=O)[nH]n1 + hydrogen atom, [H] | 92.1
- N-H: NC1=N[N]C(C=O)=C1 + hydrogen atom, [H] | 94.0

**[SiH3]C=CCBr**

- C-Si: [SiH3] + [CH]=CCBr | 97.9
- C-C: [CH]=C[SiH3] + [CH2]Br | 98.1
- C-Br: [CH2]C=C[SiH3] + bromine atom, [Br] | 55.5
- Si-H: [SiH2]C=CCBr + hydrogen atom, [H] | 90.2
- C-H: [SiH3][C]=CCBr + hydrogen atom, [H] | 103.9
- C-H: [SiH3]C=[C]CBr + hydrogen atom, [H] | 104.6
- C-H: [SiH3]C=C[CH]Br + hydrogen atom, [H] | 84.8

**Cc1cnc[nH]1**

- C-C: methyl radical, [CH3] + [c]1cnc[nH]1 | 111.7
- C-H: [CH2]c1cnc[nH]1 + hydrogen atom, [H] | 88.3
- C-H: Cc1[c]nc[nH]1 + hydrogen atom, [H] | 117.5
- C-H: Cc1cn[c][nH]1 + hydrogen atom, [H] | 116.3

**CC(=O)CC(C)C(N)=O**

- C-C: methyl radical, [CH3] + CC(C[C]=O)C(N)=O | 86.2
- C-C: acetyl radical, C[C]=O + [CH2]C(C)C(N)=O | 86.7
- C-C: [CH2]C(C)=O + C[CH]C(N)=O | 79.5
- C-C: CC(=O)C[CH]C(N)=O + methyl radical, [CH3] | 85.3
- C-C: C[CH]CC(C)=O + N[C]=O | 88.1
- C-N: CC(=O)CC(C)[C]=O + amino radical, [NH2] | 100.4
- C-H: [CH2]C(=O)CC(C)C(N)=O + hydrogen atom, [H] | 96.5
- C-H: CC(=O)[CH]C(C)C(N)=O + hydrogen atom, [H] | 91.1
- C-H: C[C](CC(C)=O)C(N)=O + hydrogen atom, [H] | 92.3
- C-H: [CH2]C(CC(C)=O)C(N)=O + hydrogen atom, [H] | 102.2
- N-H: CC(=O)CC(C)C([NH])=O + hydrogen atom, [H] | 112.5